Calculated positions (nm) and forces (kJ/mol/nm, ±9), distorted molecules. Atoms in the order of the SMILES, hydrogens last

C=CO[C@@H](/C=C/O)CC#N:

Energy above the relaxed shape: 84.0 kJ/mol

Positions:
C1 0.0821 0.0809 0.2335
C2 0.1737 0.0627 0.1507
O3 0.1661 -0.0057 0.0269
C4 0.0302 -0.0517 -0.0144
C5 -0.0476 0.0675 -0.0570
C6 -0.1751 0.0788 -0.0236
O7 -0.2595 0.1802 -0.0621
C8 0.0676 -0.1483 -0.1302
C9 -0.0468 -0.2160 -0.1733
N10 -0.1504 -0.2594 -0.2077
H11 -0.0208 0.0669 0.2195
H12 0.1106 0.1279 0.3258
H13 0.2817 0.0769 0.1654
H14 -0.0158 -0.0976 0.0670
H15 -0.0041 0.1283 -0.1369
H16 -0.2309 0.0193 0.0535
H17 -0.2160 0.2313 -0.1264
H18 0.1370 -0.2184 -0.0920
H19 0.1203 -0.1015 -0.2058

Forces:
C1 -2845 1638 3957
C2 4691 -2575 -5068
O3 -1197 291 747
C4 2866 1914 -1336
C5 30 -775 -909
C6 -1746 661 1296
O7 -358 -1365 1012
C8 -32 359 2583
C9 -3616 -1348 -1640
N10 1710 498 599
H11 -992 -361 -284
H12 -30 88 262
H13 -689 344 225
H14 -730 -1159 1195
H15 -89 11 393
H16 982 255 -919
H17 733 1038 -1214
H18 701 -809 650
H19 611 1294 -1551

Bond to hydrogen, length, relaxed length, force on H away from its neighbour:
C1–H11 0.1048 0.1077 1060
C1–H12 0.1074 0.1078 256
C2–H13 0.1099 0.1081 -602
C4–H14 0.1042 0.1094 1767
C5–H15 0.1094 0.1085 -316
C6–H16 0.1122 0.1082 -1255
O7–H17 0.0929 0.0960 1754
C8–H18 0.1058 0.1088 1231
C8–H19 0.1034 0.1090 2032

CC(=O)C[C@@H](Br)CC(C)C:

Energy above the relaxed shape: 95.1 kJ/mol

Positions:
C1 0.2265 0.3108 0.0088
C2 0.1145 0.2158 0.0418
O3 0.1031 0.1653 0.1513
C4 0.0157 0.1886 -0.0700
C5 -0.0776 0.0731 -0.0394
Br6 -0.2253 0.0790 -0.1688
C7 -0.0085 -0.0617 -0.0453
C8 -0.0945 -0.1830 -0.0110
C9 -0.1581 -0.1703 0.1269
C10 -0.0097 -0.3093 -0.0195
H11 0.2947 0.2625 -0.0614
H12 0.2803 0.3377 0.0991
H13 0.1878 0.4001 -0.0403
H14 -0.0410 0.2808 -0.0848
H15 0.0697 0.1710 -0.1634
H16 -0.1253 0.0889 0.0567
H17 0.0344 -0.0743 -0.1451
H18 0.0745 -0.0569 0.0260
H19 -0.1742 -0.1902 -0.0853
H20 -0.2112 -0.2618 0.1531
H21 -0.2300 -0.0885 0.1313
H22 -0.0818 -0.1526 0.2030
H23 0.0363 -0.3196 -0.1178
H24 0.0700 -0.3072 0.0551
H25 -0.0884 -0.4246 0.0044

Forces:
C1 20 -14 -25
C2 16 12 -5
O3 -11 -17 17
C4 24 -22 -14
C5 -35 8 2
Br6 -1 -2 3
C7 109 -58 -6
C8 -267 -286 66
C9 -13 18 28
C10 -1976 -2701 562
H11 -15 14 20
H12 -2 -5 -1
H13 -3 7 -4
H14 -11 5 -4
H15 -4 4 13
H16 -1 -7 4
H17 8 3 -8
H18 10 12 1
H19 11 13 5
H20 19 9 -25
H21 13 7 -2
H22 -9 1 -7
H23 -165 -239 24
H24 -150 -239 80
H25 2432 3479 -724

Bond to hydrogen, length, relaxed length, force on H away from its neighbour:
C1–H11 0.1091 0.1091 -28
C1–H12 0.1085 0.1085 -3
C1–H13 0.1090 0.1090 9
C4–H14 0.1092 0.1092 10
C4–H15 0.1093 0.1093 -14
C5–H16 0.1084 0.1084 3
C7–H17 0.1094 0.1094 10
C7–H18 0.1095 0.1095 9
C8–H19 0.1092 0.1092 -12
C9–H20 0.1090 0.1090 -23
C9–H21 0.1090 0.1090 -3
C9–H22 0.1092 0.1092 -11
C10–H23 0.1090 0.1090 -69
C10–H24 0.1092 0.1092 -59
C10–H25 0.1416 0.1090 -4306